# Calculated deprotonation enthalpies (isolated molecules, 298.15 K, from a machine-learned potential, ±0.02 eV)

## C#Cc1cc(C)co1

ion formed	atom	deprotonation enthalpy (eV)
[C-]#Cc1cc(C)co1	C	15.992

## C#Cc1cc(NN)ns1

ion formed	atom	deprotonation enthalpy (eV)
C#Cc1cc([N-]N)ns1	N	15.315
[C-]#Cc1cc(NN)ns1	C	15.632
C#Cc1cc(N[NH-])ns1	N	16.270